Geometry (calculated, gas phase, Å, at the energy minimum):

21
C7H13N
H 0.657 2.103 1.752
H 1.472 1.677 -1.910
H 0.330 3.020 -1.858
N 0.623 -2.704 0.449
C 0.435 1.946 -1.703
H 0.816 3.416 0.579
C -1.772 -2.947 0.549
H -0.197 1.429 -2.422
H -2.752 -2.506 0.450
C -0.794 -0.737 0.232
H -0.984 1.830 -0.099
C 0.063 1.568 -0.270
H 0.659 -3.657 0.774
C -0.674 -2.179 0.441
C 0.214 0.093 -0.062
H 1.284 -2.131 0.950
H -1.798 -0.338 0.327
H -1.706 -4.014 0.704
H 1.217 -0.304 -0.194
C 0.927 2.342 0.725
H 1.981 2.093 0.585
SMILES: C=C(N)/C=C/C(C)C